# Molecules in contact (computed, gas phase, best geometry found, against the relaxed molecules far apart, machine-learned potential, ±0.1 kcal/mol)

pair,energy gained on contact (kcal/mol),closest contact
C1CCCC1 with N#N,1.1,H···N 2.89 Å
C=CC[C@@H](C)N with c1ccoc1,3.9,N···H 2.47 Å
CO[C@@H](C)CN with C=O,4.1,H···O 2.48 Å
CC[C@@H](C)N=O with F,6.4,O···H 1.78 Å

17
C1CCCC1 and N#N, energy gained on contact 1.1 kcal/mol
C -0.263 -0.663 1.047
C -1.079 0.498 0.426
C -0.557 0.647 -1.011
C -0.069 -0.756 -1.362
C 0.643 -1.188 -0.081
H -0.931 -1.451 1.393
H 0.318 -0.340 1.910
H -0.985 1.423 0.994
H -2.139 0.243 0.408
H -1.312 1.029 -1.695
H 0.289 1.337 -1.034
H 0.574 -0.784 -2.241
H -0.925 -1.408 -1.552
H 1.619 -0.702 -0.035
H 0.809 -2.262 -0.021
N 2.380 1.790 1.411
N 1.627 2.587 1.443

21
CO[C@@H](C)CN and C=O, energy gained on contact 4.1 kcal/mol
C 0.865 -0.983 -1.720
O 0.519 -0.323 -0.523
C -0.873 -0.406 -0.220
C -1.199 -1.712 0.478
C -1.201 0.797 0.638
N -1.006 2.026 -0.118
H 0.317 -0.562 -2.568
H 0.666 -2.056 -1.668
H 1.930 -0.833 -1.876
H -1.436 -0.318 -1.156
H -0.664 -1.775 1.426
H -0.918 -2.569 -0.131
H -2.268 -1.781 0.678
H -2.250 0.730 0.932
H -0.598 0.739 1.554
H -1.330 2.817 0.421
H -0.015 2.172 -0.263
C 2.366 0.998 1.028
O 2.071 2.166 1.076
H 2.021 0.281 1.786
H 3.003 0.593 0.229